**Calculated vibrations (gas phase, harmonic)**

O=[N+]([O-])[C@@H](Oc1ccccn1)[C@@H]1CCO1, C9H10N2O4

Frequencies (harmonic, cm-1): 44, 48, 68, 82, 82, 120, 171, 198, 232, 323, 349, 372, 419, 486, 530, 593, 634, 652, 687, 748, 775, 788, 793, 830, 881, 883, 900, 931, 961, 983, 1008, 1010, 1014, 1044, 1062, 1068, 1118, 1131, 1160, 1170, 1191, 1226, 1272, 1280, 1284, 1306, 1316, 1333, 1362, 1366, 1396, 1410, 1474, 1495, 1510, 1533, 1627, 1630, 1652, 3064, 3087, 3107, 3120, 3142, 3171, 3190, 3200, 3221, 3226
Zero-point energy: 120.9 kcal/mol
Entropy at 298.15 K (vibrations below 60 cm^-1 counted as 60): 479.0 J/(mol K)
Rotational constants (GHz): 1.057, 0.438, 0.355

O=[N+]([O-])[C@@H](Oc1cnc[nH]1)c1nnc[nH]1, C6H6N6O3

Frequencies (harmonic, cm-1): 35, 53, 78, 84, 106, 182, 190, 240, 330, 333, 358, 435, 520, 578, 623, 648, 673, 694, 700, 726, 733, 794, 832, 846, 857, 885, 926, 948, 974, 1032, 1045, 1060, 1104, 1112, 1139, 1168, 1230, 1262, 1290, 1313, 1340, 1372, 1391, 1400, 1452, 1456, 1515, 1528, 1559, 1626, 1647, 3061, 3267, 3272, 3284, 3548, 3640
Zero-point energy: 92.2 kcal/mol
Entropy at 298.15 K (vibrations below 60 cm^-1 counted as 60): 460.8 J/(mol K)
Rotational constants (GHz): 0.916, 0.492, 0.340